## Electron affinities of radicals, calculated (gas phase, 298.15 K, ±2 kJ/mol)

radical: anion, electron affinity (kJ/mol)
CC(C)(C)CNC(=O)[C](N)c1cccs1: CC(C)(C)CNC(=O)[C-](N)c1cccs1, 133
[NH]Cc1nc(C(=O)O)co1: [NH-]Cc1nc(C(=O)O)co1, 160
CC(C)(C)CNC(=O)C([NH])c1cccs1: CC(C)(C)CNC(=O)C([NH-])c1cccs1, 189
[O]CC1CCC(F)C1: [O-]CC1CCC(F)C1, 208
[NH]c1ccc(COC(=S)CC(F)F)cc1: [NH-]c1ccc(COC(=S)CC(F)F)cc1, 212
O=C([CH]c1cccs1)C=CO: O=C(C=CO)[CH-]c1cccs1, 218
[O]N=Cn1cnnc1: [O-]N=Cn1cnnc1, 253
[CH2]S(=O)(=O)CC(N)=S: [CH2-]S(=O)(=O)CC(N)=S, 269
[NH]C(=O)N1CCN(c2ccccc2)CC1: [NH-]C(=O)N1CCN(c2ccccc2)CC1, 273
COc1ccc([CH]C(=O)C(=O)CC(N)=O)cc1: COc1ccc([CH-]C(=O)C(=O)CC(N)=O)cc1, 284
O=C([CH]c1ccccc1)C(O)[N+](=O)[O-]: O=C([CH-]c1ccccc1)C(O)[N+](=O)[O-], 290
C[N]c1ccnc2ncnnc12: C[N-]c1ccnc2ncnnc12, 293
[O]C=CC(=O)Cc1cccs1: O=C(C=C[O-])Cc1cccs1, 301
COc1ccc(CC(=O)C(=O)[CH]C(N)=O)cc1: COc1ccc(CC(=O)C(=O)[CH-]C(N)=O)cc1, 301
CC(C)(C)C[N]C(=O)C(N)c1cccs1: CC(C)(C)C[N-]C(=O)C(N)c1cccs1, 302
CS(=O)(=O)[CH]C(N)=S: CS(=O)(=O)[CH-]C(N)=S, 307
CS(=O)(=O)CC([NH])=S: CS(=O)(=O)CC([NH-])=S, 324
[C]#Cc1ccc2c(C#N)c[nH]c2c1: [C-]#Cc1ccc2c(C#N)c[nH]c2c1, 325
C#Cc1ccc2c(c1)[N]C=C2C#N: C#Cc1ccc2c(C#N)c[n-]c2c1, 331
COc1ccc(CC(=O)C(=O)CC([NH])=O)cc1: COc1ccc(CC(=O)C(=O)CC([NH-])=O)cc1, 351
NCc1nc(C([O])=O)co1: NCc1nc(C(=O)[O-])co1, 357